Conformers of CC(=O)C/C=C(/C1CC1)S(C)(=O)=O (computed, gas phase, atoms numbered as in the SMILES, hydrogens last, from a machine-learned potential, ±0.4 kJ/mol)

conformer: shape | relative energy (kJ/mol)
- 1: C1-C2-C4-C5 163°; C2-C4-C5-C6 -61°; C5-C6-C7-C8 -20°; C5-C6-S10-C11 106° | 0.0
- 2: C1-C2-C4-C5 164°; C2-C4-C5-C6 -64°; C5-C6-C7-C8 32°; C5-C6-S10-C11 104° | 6.2
- 3: C1-C2-C4-C5 -100°; C2-C4-C5-C6 112°; C5-C6-C7-C8 -91°; C5-C6-S10-C11 99° | 12.2
- 4: C1-C2-C4-C5 150°; C2-C4-C5-C6 -97°; C5-C6-C7-C8 -25°; C5-C6-S10-C11 -81° | 15.8